## Bridge cut from different solids and heated, 1.5 ps at each temperature, computed

| cut from | atoms | 300 K | 700 K | 1100 K | 1600 K | 2200 K |
| --- | --- | --- | --- | --- | --- | --- |
| gold | Au42 | loses its shape without heat | loses its shape without heat | loses its shape without heat | loses its shape without heat | loses its shape without heat |
| gallium nitride | Ga14N14 | bends but holds | bends but holds | bends but holds | bends but holds | bends but holds |
| copper chloride | Cu11Cl11 | loses its shape without heat | loses its shape without heat | loses its shape without heat | loses its shape without heat | loses its shape without heat |
| silver chloride | Ag25Cl25 | loses its shape without heat | loses its shape without heat | loses its shape without heat | loses its shape without heat | loses its shape without heat |
| calcium oxide | Ca31O31 | holds its shape | holds its shape | bends but holds | bends but holds | bends but holds |
| zinc sulfide | Zn18S18 | loses its shape without heat | loses its shape without heat | loses its shape without heat | loses its shape without heat | loses its shape without heat |
| potassium bromide | K29Br29 | bends but holds | bends but holds | bends but holds | rearranges | loses its order |
| silicon | H60Si46 | holds its shape | holds its shape | holds its shape | holds its shape | holds its shape |
| silver | Ag66 | loses its shape without heat | loses its shape without heat | loses its shape without heat | loses its shape without heat | loses its shape without heat |
| magnesium oxide | Mg20O20 | bends but holds | bends but holds | bends but holds | rearranges | rearranges |
| silicon carbide | C26H72Si32 | holds its shape | holds its shape | holds its shape | holds its shape | holds its shape |
| copper | Cu60 | loses its shape without heat | loses its shape without heat | loses its shape without heat | loses its shape without heat | loses its shape without heat |
| table salt | Na30Cl30 | loses its shape without heat | loses its shape without heat | loses its shape without heat | loses its shape without heat | loses its shape without heat |
| lithium fluoride | Li25F25 | bends but holds | rearranges | loses its order | loses its order and draws into a ball | loses its order and draws into a ball |
| germanium | Ge55H70 | holds its shape | holds its shape | holds its shape | holds its shape | holds its shape |


## Heart cut from magnesium oxide, Mg17O17, heated, 1.5 ps at each temperature

temperature (K): 300, 700, 1100, 1600, 2200
bonds left from before heating: 91%, 90%, 84%, 83%, 74%
pieces: 1, 1, 1, 1, 1
outcome: bends but holds, bends but holds, rearranges, rearranges, rearranges

Relaxed (Å):
O -3.62 -0.08 6.95
Mg -3.14 0.18 8.75
Mg -3.70 1.87 6.86
O -3.30 2.12 8.70
O -1.51 -2.45 5.29
Mg -1.98 0.09 1.88
O -2.33 -0.03 3.76
Mg -2.42 -0.66 5.60
O -1.34 0.22 9.34
O -2.08 1.99 1.76
Mg -2.36 1.98 3.68
O -2.66 2.54 5.47
Mg -1.45 2.18 9.10
O -0.49 -2.21 4.46
O -0.07 -0.09 1.93
Mg -0.32 -0.21 3.95
O -0.44 0.13 6.15
Mg -0.04 -0.22 8.11
O 1.76 2.16 2.06
Mg -0.17 2.08 1.98
O -0.26 1.99 4.01
Mg -0.82 2.12 5.86
O 2.60 -1.56 6.31
Mg 1.77 0.27 2.10
O 2.13 0.05 4.00
Mg 1.53 0.07 5.99
O 1.79 0.43 8.09
Mg 1.70 2.15 4.00
O 2.09 2.19 5.93
Mg 1.43 2.33 7.79
Mg 3.65 -0.78 4.96
O 4.53 0.37 6.26
Mg 3.43 -0.51 7.62
Mg 4.04 2.18 6.20


## House cut from magnesium oxide, Mg14O14, heated, 1.5 ps at each temperature

| temperature (K) | bonds left from before heating | pieces | outcome |
| --- | --- | --- | --- |
| 300 | 98% | 1 | holds its shape |
| 700 | 98% | 1 | holds its shape |
| 1100 | 98% | 1 | holds its shape |
| 1600 | 98% | 1 | holds its shape |
| 2200 | 94% | 1 | holds its shape |


## Stool cut from table salt, Na19Cl19

Root-mean-square spreads of the atoms along three axes (Å): as cut 4.5 × 4.2 × 2.6, relaxed 4.8 × 3.3 × 1.6

Energy released: 10.7 eV, ±2%

As cut (Å):
Cl -5.51 -5.51 -8.25
Na -5.50 -5.47 -5.51
Cl -5.50 -5.49 -2.75
Na -5.47 -5.51 -0.02
Cl -5.49 -2.74 -0.01
Na -5.49 -0.02 0.03
Cl -5.51 2.76 -5.49
Na -5.50 2.75 -2.79
Cl -5.50 2.77 -0.01
Na -5.49 5.53 -5.48
Cl -5.51 5.49 -2.76
Na -5.52 5.53 0.00
Cl -2.74 -5.48 0.00
Na -2.77 -2.75 0.02
Cl -2.76 0.01 0.02
Na -2.69 2.75 0.00
Na 0.02 -5.52 -0.02
Cl -0.00 -2.74 0.02
Na 0.00 0.04 0.00
Cl 0.02 2.75 -0.04
Cl 2.76 -5.49 -5.51
Na 2.73 -5.49 -2.76
Cl 2.75 -5.52 -0.01
Na 2.72 -2.73 0.02
Cl 2.75 -0.02 0.04
Na 2.79 2.76 -5.56
Cl 2.74 2.77 -2.76
Na 2.75 2.76 -0.02
Cl 5.49 -5.51 -8.27
Na 5.50 -5.48 -5.48
Cl 5.52 -5.51 -2.77
Na 5.53 -5.49 0.01
Cl 5.48 2.74 -5.51
Na 5.52 2.76 -2.74
Cl 5.54 2.75 0.00
Na 5.51 5.49 -5.48
Cl 5.49 5.47 -2.76
Na 5.50 5.52 -0.02

Relaxed (Å):
Cl -7.14 0.24 0.80
Na -7.38 -2.32 0.25
Cl -7.70 -4.51 -0.99
Na -5.23 -4.98 -0.65
Cl -4.77 -2.71 0.74
Na -4.50 -0.10 0.88
Cl -4.09 4.35 -5.17
Na -4.33 3.61 -2.76
Cl -4.10 2.36 -0.43
Na -6.57 4.55 -5.04
Cl -7.00 3.88 -2.61
Na -6.83 2.41 -0.50
Cl -2.65 -5.40 -0.88
Na -2.22 -2.98 0.17
Cl -1.78 -0.44 1.10
Na -1.59 2.05 0.26
Na -0.18 -5.58 -1.50
Cl 0.33 -2.97 -0.88
Na 0.82 -0.53 0.29
Cl 0.88 2.01 -0.30
Cl 3.57 -3.12 -4.26
Na 4.35 -5.36 -3.06
Cl 2.32 -6.07 -1.62
Na 1.60 -1.84 -3.02
Cl 3.22 -0.97 -0.97
Na 3.87 -0.82 -5.59
Cl 1.77 0.40 -4.37
Na 2.74 1.58 -2.10
Cl 6.02 0.03 -4.15
Na 5.35 -1.85 -2.46
Cl 5.61 -4.09 -1.18
Na 3.08 -3.75 -0.49
Cl 4.30 1.02 -7.40
Na 3.06 2.44 -5.59
Cl 4.03 3.44 -3.38
Na 6.78 1.19 -6.57
Cl 8.07 3.09 -5.55
Na 6.50 2.68 -3.62